**Computed reaction enthalpies from bond strengths (gas phase, 298.15 K, bond dissociation enthalpies in kJ/mol, machine-learned potential, ±1.9 kJ/mol)**

C=Cc1ccc(N)o1 + [H][H] -> N + C=Cc1ccco1
Broken: N-C in C=Cc1ccc(N)o1 466.5, H-H in [H][H] 435.4
Formed: N-H in N 448.6, C-H in C=Cc1ccco1 501.1
ΔH = 901.9 - 949.7 = -47.8 kJ/mol

CC(C)C=CC[SiH3] + O -> CC(O)C=CC[SiH3] + C
Broken: C-C in CC(C)C=CC[SiH3] 309.0, O-H in O 496.4
Formed: C-O in CC(O)C=CC[SiH3] 339.2, C-H in C 438.0
ΔH = 805.4 - 777.2 = 28.2 kJ/mol

NC(Br)CCF + N -> NCCF + NCBr
Broken: C-C in NC(Br)CCF 374.9, N-H in N 448.6
Formed: C-N in NCCF 364.2, C-H in NCBr 407.5
ΔH = 823.5 - 771.7 = 51.8 kJ/mol